Reaction enthalpies from bond strengths (calculated, isolated molecules, 298.15 K, bond dissociation enthalpies in kcal/mol, ±0.5 kcal/mol)

C#CCC=CC(=O)OCC1CO1 + N → C#CCC=CC(=O)OCN + C1CO1: ΔH 7.5 kcal/mol
  broken: C-C in C#CCC=CC(=O)OCC1CO1 94.3, N-H in N 107.2
  formed: C-N in C#CCC=CC(=O)OCN 90.1, C-H in C1CO1 103.9

C#CCCOC(=O)C=CBr + N → NBr + C#CCCOC(=O)C=C: ΔH 23.7 kcal/mol
  broken: Br-C in C#CCCOC(=O)C=CBr 81.0, N-H in N 107.2
  formed: Br-N in NBr 52.1, C-H in C#CCCOC(=O)C=C 112.4